# Calculated bond dissociation enthalpies (isolated molecules, 298.15 K, ±0.4 kcal/mol)

## O=C=CC1CO1

bond: radicals formed, bond dissociation enthalpy (kcal/mol)
C-H: O=C=CC1[CH]O1 + [H] (hydrogen atom), 103.1
C-H: O=C=[C]C1CO1 + [H] (hydrogen atom), 101.3
C-H: O=C=C[C]1CO1 + [H] (hydrogen atom), 99.0
C-C: [CH]=C=O + [CH]1CO1, 98.5

## O=C=CC=O

C-H: O=C=[C]C=O + [H] (hydrogen atom), 108.4
C-C: [CH]=C=O + [CH]=O (formyl radical), 92.3
C-H: O=[C]C=C=O + [H] (hydrogen atom), 89.2

## O=C=CCC(=O)O

O-H: [O]C(=O)CC=C=O + [H] (hydrogen atom), 109.5
C-O: O=[C]CC=C=O + [OH] (hydroxyl radical), 108.8
C-H: O=C=[C]CC(=O)O + [H] (hydrogen atom), 101.9
C-C: [CH]=C=O + [CH2]C(=O)O, 87.2
C-H: O=C=C[CH]C(=O)O + [H] (hydrogen atom), 80.6
C-C: [CH2]C=C=O + O=[C]O, 80.2